## Reaction enthalpies from bond strengths, calculated (isolated molecules, 298.15 K, bond dissociation enthalpies in kJ/mol, from a machine-learned potential, ±2 kJ/mol)

FC1CCC(Cl)CC1 + Br -> ClC1CCC(Br)CC1 + F; broken C-F in FC1CCC(Cl)CC1 484.1, Br-H in Br 364.7; formed C-Br in ClC1CCC(Br)CC1 302.3, F-H in F 570.3; ΔH 848.8 - 872.6 = -23.8 kJ/mol

CC(C)C1CNCCO1 + O -> CC(O)C1CNCCO1 + C; broken C-C in CC(C)C1CNCCO1 372.1, O-H in O 496.4; formed C-O in CC(O)C1CNCCO1 406.4, C-H in C 438.0; ΔH 868.5 - 844.4 = 24.1 kJ/mol